# Enthalpies of isomers, calculated (gas phase, 298.15 K)

## C14H22ClNO3S (±0.9 kcal/mol)

isomer,ΔH relative to the lowest isomer listed (kcal/mol)
O=C(N[C@H]1CCCOC1)[C@@]12CCSC[C@@]1(Cl)CCCO2,0.0
N[C@]1(C=O)C[C@]23CCO[C@@H](Cl)[C@@H]2S[C@@H]3CC[C@@H]1CCO,43.0

## C10H21BO4 (±0.2 kcal/mol)

isomer,ΔH relative to the lowest isomer listed (kcal/mol)
CO[C@H]1CCCCC[C@H](OCB(O)O)C1,0.0
CO[C@H]1CCCCC[C@@H](OCB(O)O)C1,2.2

## C10H12O2S (±0.2 kcal/mol)

isomer,ΔH relative to the lowest isomer listed (kcal/mol)
C#CC[C@H](C=C)S/C=C\OC(C)=O,0.0
C#CC[C@H](C=C)S/C=C/OC(C)=O,0.8

## C5H9ClOS (±0.18 kcal/mol)

isomer,ΔH relative to the lowest isomer listed (kcal/mol)
CS[C@H]1CO[C@H](Cl)C1,0.0
CS[C@H]1CO[C@@H](Cl)C1,0.5

## C10H12N4OS (±0.3 kcal/mol)

isomer,ΔH relative to the lowest isomer listed (kcal/mol)
CC(C)(C)c1cc(/C=N/c2cnno2)ns1,0.0
CC(C)(C)c1cc(/C=N\c2cnno2)ns1,4.7

## C8H13NO2S2 (±0.6 kcal/mol)

isomer,ΔH relative to the lowest isomer listed (kcal/mol)
CC(C)(C)c1nc(S(C)(=O)=O)cs1,0.0
CC(C)(C)c1csc(S(C)(=O)=O)n1,2.9
CC(C)(CS(C)(=O)=O)c1ccns1,3.5
C=C[C@H](S/C=C\NC(C)=O)[S@@](C)=O,23.8
O=[N+]([O-])[C@H]1CSS[C@H]2CCC[C@H]2C1,48.2